Calculated conformers (gas phase, atoms numbered as in the SMILES, hydrogens last, ±0.1 kcal/mol)

C=C(C)/C=C/C(=O)Cc1ccccc1

| conformer | shape | relative energy (kcal/mol) |
| --- | --- | --- |
| 1 | C1-C2-C4-C5 -180°; C4-C5-C6-O7 -2°; C5-C6-C8-C9 65°; C6-C8-C9-C10 64° | 0.00 |
| 2 | C1-C2-C4-C5 179°; C4-C5-C6-O7 175°; C5-C6-C8-C9 78°; C6-C8-C9-C10 49° | 0.02 |
| 3 | C1-C2-C4-C5 179°; C4-C5-C6-O7 -4°; C5-C6-C8-C9 57°; C6-C8-C9-C10 59° | 0.04 |
| 4 | C1-C2-C4-C5 180°; C4-C5-C6-O7 -179°; C5-C6-C8-C9 179°; C6-C8-C9-C10 89° | 1.22 |

C=C(C)/C=C\C(=O)Cc1ccccc1

| conformer | shape | relative energy (kcal/mol) |
| --- | --- | --- |
| 1 | C1-C2-C4-C5 -174°; C4-C5-C6-O7 51°; C5-C6-C8-C9 86°; C6-C8-C9-C10 84° | 0.00 |
| 2 | C1-C2-C4-C5 -174°; C4-C5-C6-O7 50°; C5-C6-C8-C9 85°; C6-C8-C9-C10 82° | 0.01 |
| 3 | C1-C2-C4-C5 -51°; C4-C5-C6-O7 151°; C5-C6-C8-C9 -48°; C6-C8-C9-C10 -50° | 1.18 |
| 4 | C1-C2-C4-C5 -45°; C4-C5-C6-O7 134°; C5-C6-C8-C9 -70°; C6-C8-C9-C10 113° | 1.24 |
| 5 | C1-C2-C4-C5 -47°; C4-C5-C6-O7 138°; C5-C6-C8-C9 -61°; C6-C8-C9-C10 -59° | 1.39 |

C=C(C)/C=C\C(=O)Cc1ccco1

| conformer | shape | relative energy (kcal/mol) |
| --- | --- | --- |
| 1 | C1-C2-C4-C5 -171°; C4-C5-C6-O7 40°; C5-C6-C8-C9 52°; C6-C8-C9-C10 87° | 0.00 |
| 2 | C1-C2-C4-C5 -174°; C4-C5-C6-O7 51°; C5-C6-C8-C9 81°; C6-C8-C9-C10 97° | 0.11 |
| 3 | C1-C2-C4-C5 -46°; C4-C5-C6-O7 140°; C5-C6-C8-C9 -34°; C6-C8-C9-C10 127° | 0.27 |
| 4 | C1-C2-C4-C5 172°; C4-C5-C6-O7 -35°; C5-C6-C8-C9 71°; C6-C8-C9-C10 90° | 0.45 |
| 5 | C1-C2-C4-C5 -47°; C4-C5-C6-O7 143°; C5-C6-C8-C9 128°; C6-C8-C9-C10 30° | 0.73 |

C=C(C)CC(=O)/C=C/C

| conformer | shape | relative energy (kcal/mol) |
| --- | --- | --- |
| 1 | C1-C2-C4-C5 115°; C2-C4-C5-O6 110°; C4-C5-C7-C8 -180° | 0.00 |
| 2 | C1-C2-C4-C5 129°; C2-C4-C5-O6 104°; C4-C5-C7-C8 -1° | 0.04 |
| 3 | C1-C2-C4-C5 -111°; C2-C4-C5-O6 3°; C4-C5-C7-C8 2° | 0.43 |
| 4 | C1-C2-C4-C5 113°; C2-C4-C5-O6 -4°; C4-C5-C7-C8 179° | 0.49 |

C=C(C)CC(=O)/C=C\C

| conformer | shape | relative energy (kcal/mol) |
| --- | --- | --- |
| 1 | C1-C2-C4-C5 113°; C2-C4-C5-O6 101°; C4-C5-C7-C8 -166° | 0.00 |
| 2 | C1-C2-C4-C5 117°; C2-C4-C5-O6 118°; C4-C5-C7-C8 168° | 0.04 |
| 3 | C1-C2-C4-C5 116°; C2-C4-C5-O6 112°; C4-C5-C7-C8 173° | 0.06 |
| 4 | C1-C2-C4-C5 -112°; C2-C4-C5-O6 3°; C4-C5-C7-C8 -165° | 0.44 |

C=C(C)CC(=O)/C=C/C(F)(F)F

| conformer | shape | relative energy (kcal/mol) |
| --- | --- | --- |
| 1 | C1-C2-C4-C5 109°; C2-C4-C5-O6 106°; C4-C5-C7-C8 -180°; C7-C8-C9-F10 120° | 0.00 |
| 2 | C1-C2-C4-C5 129°; C2-C4-C5-O6 107°; C4-C5-C7-C8 0°; C7-C8-C9-F10 -120° | 0.51 |
| 3 | C1-C2-C4-C5 113°; C2-C4-C5-O6 -3°; C4-C5-C7-C8 178°; C7-C8-C9-F10 -1° | 0.60 |
| 4 | C1-C2-C4-C5 -19°; C2-C4-C5-O6 111°; C4-C5-C7-C8 -178°; C7-C8-C9-F10 120° | 0.85 |
| 5 | C1-C2-C4-C5 111°; C2-C4-C5-O6 -3°; C4-C5-C7-C8 -1°; C7-C8-C9-F10 0° | 0.97 |